## Bond strengths of CC(=O)COC(=O)C(O)Cc1ccccc1, computed (isolated molecules, 298.15 K, ±3 kJ/mol)

| bond | radicals formed | bond dissociation enthalpy (kJ/mol) |
| --- | --- | --- |
| C-C | [CH3] (methyl radical) + O=[C]COC(=O)C(O)Cc1ccccc1 | 359 |
| C-C | C[C]=O (acetyl radical) + [CH2]OC(=O)C(O)Cc1ccccc1 | 344 |
| C-O | [CH2]C(C)=O + [O]C(=O)C(O)Cc1ccccc1 | 352 |
| C-O | CC(=O)C[O] + O=[C]C(O)Cc1ccccc1 | 423 |
| C-C | CC(=O)CO[C]=O + O[CH]Cc1ccccc1 | 385 |
| C-O | CC(=O)COC(=O)[CH]Cc1ccccc1 + [OH] (hydroxyl radical) | 382 |
| C-C | CC(=O)COC(=O)[CH]O + [CH2]c1ccccc1 (benzyl radical) | 272 |
| C-C | [CH2]C(O)C(=O)OCC(C)=O + [c]1ccccc1 (phenyl radical) | 439 |
| C-H | [CH2]C(=O)COC(=O)C(O)Cc1ccccc1 + [H] (hydrogen atom) | 405 |
| C-H | CC(=O)[CH]OC(=O)C(O)Cc1ccccc1 + [H] (hydrogen atom) | 379 |
| C-H | CC(=O)COC(=O)[C](O)Cc1ccccc1 + [H] (hydrogen atom) | 350 |
| O-H | CC(=O)COC(=O)C([O])Cc1ccccc1 + [H] (hydrogen atom) | 461 |
| C-H | CC(=O)COC(=O)C(O)[CH]c1ccccc1 + [H] (hydrogen atom) | 380 |
| C-H | CC(=O)COC(=O)C(O)Cc1[c]cccc1 + [H] (hydrogen atom) | 471 |
| C-H | CC(=O)COC(=O)C(O)Cc1c[c]ccc1 + [H] (hydrogen atom) | 470 |
| C-H | CC(=O)COC(=O)C(O)Cc1cc[c]cc1 + [H] (hydrogen atom) | 472 |